Tautomers (calculated, gas phase, 298.15 K, ±0.6 kcal/mol)

| tautomer A | tautomer B | ΔH (A to B) (kcal/mol) | ΔG (A to B) (kcal/mol) | B at equilibrium (%) |
| --- | --- | --- | --- | --- |
| N#Cc1nc2ccc([N+](=O)[O-])cc2[nH]1 | N#Cc1nc2cc([N+](=O)[O-])ccc2[nH]1 | 0.0 | 0.0 | 51 |